Enthalpies of isomers of C15H22O, calculated (isolated molecules, 298.15 K, ±1.1 kJ/mol)

isomer,relative enthalpy (kJ/mol)
CC(C)(C)[C@H]1CO[C@@H](Cc2ccccc2)C1,1.0
CC(C)(C)[C@H]1CO[C@H](Cc2ccccc2)C1,0.0